# Calculated conformers of C=CO[C@H](C#CC)/C=C/CCl (gas phase, atoms numbered as in the SMILES, hydrogens last, ±0.004 eV)

conformer	shape	energy above the lowest (eV)
1	C1-C2-O3-C4 3°; C2-O3-C4-C5 -73°; O3-C4-C8-C9 128°; C8-C9-C10-Cl11 -118°	0.000
2	C1-C2-O3-C4 2°; C2-O3-C4-C5 -73°; O3-C4-C8-C9 -120°; C8-C9-C10-Cl11 118°	0.015
3	C1-C2-O3-C4 3°; C2-O3-C4-C5 -73°; O3-C4-C8-C9 -125°; C8-C9-C10-Cl11 -122°	0.021
4	C1-C2-O3-C4 3°; C2-O3-C4-C5 -73°; O3-C4-C8-C9 -121°; C8-C9-C10-Cl11 -1°	0.049
5	C1-C2-O3-C4 -1°; C2-O3-C4-C5 -163°; O3-C4-C8-C9 -132°; C8-C9-C10-Cl11 -121°	0.057